A distorted molecule, calculated positions (Å) and forces (kcal/mol/Å, ±0.2). Atoms in the order of the SMILES, hydrogens last

**CC(=O)CC(=O)[C@@H](O)CO**

Energy above the relaxed shape: 209.1 kcal/mol

atom x y z Fx Fy Fz
C1 -0.154 1.813 2.031 -257.9 -318.7 158.4
C2 -0.089 1.472 0.733 -196.6 -194.1 -161.8
O3 -1.342 1.101 0.202 128.0 49.7 28.6
C4 1.111 0.886 0.096 -143.4 203.3 -132.2
C5 0.820 0.151 -1.103 51.7 -14.4 -114.8
O6 1.007 0.461 -2.335 -23.4 -6.6 114.4
C7 0.634 -1.255 -0.687 19.9 -26.8 -71.4
O8 0.639 -1.400 0.619 -110.3 -38.0 119.5
C9 -0.527 -1.832 -1.329 -62.3 24.7 -148.0
O10 -1.805 -1.502 -0.797 18.4 -41.7 8.0
H11 0.239 2.537 2.030 250.2 402.3 54.0
H12 -1.184 2.134 2.399 16.9 -10.3 -32.2
H13 -0.038 1.042 2.899 26.0 26.1 -47.1
H14 1.067 2.163 -0.431 29.0 -58.2 24.8
H15 1.669 0.934 0.848 144.2 -22.8 117.1
H16 1.532 -1.754 -1.049 3.5 -2.6 -14.7
H17 -0.418 -1.678 0.804 91.5 27.4 -0.9
H18 -0.638 -2.874 -1.578 17.5 -12.2 16.9
H19 -0.422 -1.363 -2.577 -8.9 -27.0 78.7
H20 -1.880 -0.604 -0.532 6.0 40.0 2.8